# Conformers, calculated (isolated molecules, atoms numbered as in the SMILES, hydrogens last, machine-learned potential, ±0.1 kcal/mol)

## c1ccc2c(OCN3CCC[C@H]4CCNC[C@H]43)cccc2c1

conformer,shape,ΔE (kcal/mol)
1,C4-C5-O6-C7 110°; C5-O6-C7-N8 -58°; O6-C7-N8-C9 120°; C7 on N8 equatorial; C13 on C12 equatorial; C16 on C17 axial; C11 on C12 axial; N8 on C17 equatorial,0.00
2,C4-C5-O6-C7 -178°; C5-O6-C7-N8 -179°; O6-C7-N8-C9 66°,1.00
3,C4-C5-O6-C7 178°; C5-O6-C7-N8 -179°; O6-C7-N8-C9 65°,1.01
4,C4-C5-O6-C7 -180°; C5-O6-C7-N8 179°; O6-C7-N8-C9 66°,1.28
5,C4-C5-O6-C7 -171°; C5-O6-C7-N8 175°; O6-C7-N8-C9 -64°,3.52

## OB(O)N1CC[C@H]2CCC[C@H]21

conformer,shape,ΔE (kcal/mol)
1,H12-O1-B2-O3 180°; O1-B2-O3-H13 0°; O1-B2-N4-C5 176°,0.00
2,H12-O1-B2-O3 -179°; O1-B2-O3-H13 0°; O1-B2-N4-C5 -10°,0.91
3,H12-O1-B2-O3 -178°; O1-B2-O3-H13 2°; O1-B2-N4-C5 177°,1.82
4,H12-O1-B2-O3 0°; O1-B2-O3-H13 1°; O1-B2-N4-C5 -4°,1.98
5,H12-O1-B2-O3 2°; O1-B2-O3-H13 -1°; O1-B2-N4-C5 -9°,2.75

## CS(=O)(=O)[C@H]1CCOCN1

conformer,shape,ΔE (kcal/mol)
1,C1-S2-C5-C6 172°; S2 on C5 equatorial,0.00
2,C1-S2-C5-C6 176°; S2 on C5 axial,1.68
3,C1-S2-C5-C6 -59°; S2 on C5 equatorial,2.76
4,C1-S2-C5-C6 48°; S2 on C5 equatorial,4.21
5,C1-S2-C5-C6 78°; S2 on C5 axial,4.57